Computed conformers of O=C(C/C=N/[C@@H]1S[C@@H]2CCNC[C@@H]12)C(F)(F)[C@H]1C[C@H]1Cl (gas phase, atoms numbered as in the SMILES, hydrogens last, ±0.1 kcal/mol)

conformer  shape                                                                                                                                      relative energy (kcal/mol)
1          O1-C2-C3-C4 -6°; C2-C3-C4-N5 124°; C4-N5-C6-S7 -9°; O1-C2-C14-F15 -157°; C2-C14-C17-C18 -138°; S7 on C8 equatorial; C6 on C13 equatorial   0.00
2          O1-C2-C3-C4 -4°; C2-C3-C4-N5 119°; C4-N5-C6-S7 -125°; O1-C2-C14-F15 88°; C2-C14-C17-C18 -137°; S7 on C8 equatorial; C6 on C13 equatorial   2.59
3          O1-C2-C3-C4 0°; C2-C3-C4-N5 116°; C4-N5-C6-S7 -125°; O1-C2-C14-F15 82°; C2-C14-C17-C18 -136°; S7 on C8 equatorial; C6 on C13 equatorial    2.64
4          O1-C2-C3-C4 -5°; C2-C3-C4-N5 -128°; C4-N5-C6-S7 -120°; O1-C2-C14-F15 89°; C2-C14-C17-C18 -138°; S7 on C8 equatorial; C6 on C13 equatorial  2.78